# Calculated molecules in contact (gas phase, best geometry found, against the relaxed molecules far apart, ±0.004 eV)

pair: binding energy (eV)
C[C@@](N)(O)CF with CSC (dimethyl sulfide): 0.201